Conformers, computed (isolated molecules, atoms numbered as in the SMILES, hydrogens last, ±0.4 kJ/mol):

CC(C)(S)CCO

conformer	shape	energy above the lowest (kJ/mol)
1	C1-C2-S4-H14 60°; C1-C2-C5-C6 -179°; C2-C5-C6-O7 79°; C5-C6-O7-H19 -58°	0.00
2	C1-C2-S4-H14 -161°; C1-C2-C5-C6 -166°; C2-C5-C6-O7 88°; C5-C6-O7-H19 -51°	3.81
3	C1-C2-S4-H14 55°; C1-C2-C5-C6 177°; C2-C5-C6-O7 -80°; C5-C6-O7-H19 178°	5.95
4	C1-C2-S4-H14 -177°; C1-C2-C5-C6 -57°; C2-C5-C6-O7 -178°; C5-C6-O7-H19 176°	6.03
5	C1-C2-S4-H14 -59°; C1-C2-C5-C6 -179°; C2-C5-C6-O7 -178°; C5-C6-O7-H19 -177°	7.09

CC(C)(S)CCl

conformer	shape	energy above the lowest (kJ/mol)
1	C1-C2-S4-H13 -54°; C1-C2-C5-Cl6 -61°	0.00
2	C1-C2-S4-H13 -61°; C1-C2-C5-Cl6 63°	5.92
3	C1-C2-S4-H13 -55°; C1-C2-C5-Cl6 -177°	8.81

CC(C)(S)CN

conformer	shape	energy above the lowest (kJ/mol)
1	C1-C2-S4-H13 -168°; C1-C2-C5-N6 -174°; C2-C5-N6-H16 80°	0.00
2	C1-C2-S4-H13 56°; C1-C2-C5-N6 -180°; C2-C5-N6-H16 -66°	0.38
3	C1-C2-S4-H13 58°; C1-C2-C5-N6 59°; C2-C5-N6-H16 160°	3.87
4	C1-C2-S4-H13 61°; C1-C2-C5-N6 61°; C2-C5-N6-H16 -59°	4.68
5	C1-C2-S4-H13 -75°; C1-C2-C5-N6 175°; C2-C5-N6-H16 65°	5.63

CC(C)(S)CO

conformer	shape	energy above the lowest (kJ/mol)
1	C1-C2-S4-H13 174°; C1-C2-C5-O6 58°; C2-C5-O6-H16 54°	0.00
2	C1-C2-S4-H13 -170°; C1-C2-C5-O6 180°; C2-C5-O6-H16 -175°	7.22
3	C1-C2-S4-H13 55°; C1-C2-C5-O6 59°; C2-C5-O6-H16 80°	7.66
4	C1-C2-S4-H13 58°; C1-C2-C5-O6 -62°; C2-C5-O6-H16 -77°	12.19
5	C1-C2-S4-H13 61°; C1-C2-C5-O6 -62°; C2-C5-O6-H16 178°	12.57